Computed geometry and vibrations of CC(C)/C=C/OCCCl, C7H13ClO (gas phase, Å, at the energy minimum)

22
CC(C)/C=C/OCCCl C7H13ClO
C 2.645 -0.323 0.977
C 1.909 0.056 -0.307
C 2.320 1.454 -0.764
C 0.424 -0.023 -0.107
C -0.345 -0.854 -0.812
O -1.693 -1.021 -0.725
C -2.353 -0.216 0.231
C -3.816 -0.575 0.139
Cl -4.737 0.409 1.302
H 2.378 0.365 1.782
H 2.384 -1.331 1.295
H 3.725 -0.271 0.838
H 2.184 -0.659 -1.087
H 2.054 2.193 -0.006
H 1.817 1.726 -1.691
H 3.397 1.511 -0.924
H -0.002 0.632 0.644
H 0.066 -1.513 -1.564
H -1.970 -0.419 1.234
H -2.204 0.844 0.009
H -3.979 -1.619 0.385
H -4.206 -0.367 -0.852

Frequencies (harmonic, cm-1): 42, 71, 74, 117, 140, 199, 232, 263, 272, 292, 358, 379, 450, 478, 623, 796, 809, 833, 881, 930, 960, 971, 972, 1016, 1069, 1106, 1139, 1162, 1209, 1218, 1228, 1284, 1298, 1308, 1344, 1347, 1395, 1401, 1419, 1420, 1494, 1497, 1503, 1508, 1516, 1527, 1707, 3025, 3028, 3028, 3032, 3074, 3099, 3104, 3105, 3117, 3119, 3167, 3171, 3196
Zero-point energy: 119.4 kcal/mol
Entropy at 298.15 K (vibrations below 60 cm^-1 counted as 60): 439.4 J/(mol K)
Rotational constants (GHz): 3.152, 0.410, 0.395